Conformers of COc1ccc(C#CCC(C)C)cc1 (computed, gas phase, atoms numbered as in the SMILES, hydrogens last, ±0.4 kJ/mol):

{"conformer": "1", "shape": "C1-O2-C3-C4 180°; C8-C9-C10-C11 62°", "energy_above_the_lowest_kj_per_mol": 0.00}
{"conformer": "2", "shape": "C1-O2-C3-C4 0°; C8-C9-C10-C11 -63°", "energy_above_the_lowest_kj_per_mol": 0.03}
{"conformer": "3", "shape": "C1-O2-C3-C4 0°; C8-C9-C10-C11 174°", "energy_above_the_lowest_kj_per_mol": 0.09}
{"conformer": "4", "shape": "C1-O2-C3-C4 180°; C8-C9-C10-C11 -174°", "energy_above_the_lowest_kj_per_mol": 0.10}
{"conformer": "5", "shape": "C1-O2-C3-C4 0°; C8-C9-C10-C11 -62°", "energy_above_the_lowest_kj_per_mol": 0.21}